**Bonds broken and formed (computed, gas phase, 298.15 K, bond dissociation enthalpies in kJ/mol, from a machine-learned potential, ±2 kJ/mol)**

CS(=O)(=O)C1CNC1=O + hydrogen peroxide, OO -> CS(=O)(=O)O + O=C1NCC1O: ΔH -262.3 kJ/mol
  broken: S-C in CS(=O)(=O)C1CNC1=O 301.3, O-O in hydrogen peroxide, OO 209.5
  formed: S-O in CS(=O)(=O)O 378.3, C-O in O=C1NCC1O 394.8